Bond strengths (calculated, gas phase, 298.15 K, ±0.4 kcal/mol):

Fc1c[nH]c(F)c1:

bond	radicals formed	bond dissociation enthalpy (kcal/mol)
N-H	FC1=C[N]C(F)=C1 + [H] (hydrogen atom)	84.3
C-H	Fc1[c][nH]c(F)c1 + [H] (hydrogen atom)	120.5
C-H	Fc1[c]c(F)[nH]c1 + [H] (hydrogen atom)	123.0
C-F	[F] (fluorine atom) + Fc1c[c]c[nH]1	127.6
C-F	Fc1c[c][nH]c1 + [F] (fluorine atom)	128.8

S=C=NCC1CO1:

bond	radicals formed	bond dissociation enthalpy (kcal/mol)
C-N	[N]=C=S + [CH2]C1CO1	70.8
C-C	[CH2]N=C=S + [CH]1CO1	86.1
C-H	S=C=N[CH]C1CO1 + [H] (hydrogen atom)	87.7
C-H	S=C=NC[C]1CO1 + [H] (hydrogen atom)	102.3
C-H	S=C=NCC1[CH]O1 + [H] (hydrogen atom)	104.4

Nc1csc([N+](=O)[O-])n1:

bond	radicals formed	bond dissociation enthalpy (kcal/mol)
C-N	Nc1cs[c]n1 + O=[N+][O-]	66.6
N-H	[NH]c1csc([N+](=O)[O-])n1 + [H] (hydrogen atom)	91.5
C-N	[NH2] (amino radical) + O=[N+]([O-])c1n[c]cs1	108.8
C-H	Nc1[c]sc([N+](=O)[O-])n1 + [H] (hydrogen atom)	119.0